**Proton affinities, computed (gas phase, 298.15 K, ±2 kJ/mol)**

NC(=O)c1cccc(C(=O)C[N+](=O)[O-])c1:

| ion formed | atom | proton affinity (kJ/mol) |
| --- | --- | --- |
| NC(=[OH+])c1cccc(C(=O)C[N+](=O)[O-])c1 | O | 873 |
| NC(=O)c1cccc(C(=[OH+])C[N+](=O)[O-])c1 | O | 834 |

CC(C)(C)N1CCC(Cl)CC1:

| ion formed | atom | proton affinity (kJ/mol) |
| --- | --- | --- |
| CC(C)(C)[NH+]1CCC(Cl)CC1 | N | 982 |

CCCNC(=O)C(N)OC(C)=O:

| ion formed | atom | proton affinity (kJ/mol) |
| --- | --- | --- |
| CCCNC(=[OH+])C(N)OC(C)=O | O | 931 |
| CCCNC(=O)C([NH3+])OC(C)=O | N | 917 |